# Conformers of O=C(C(=O)[C@H]1CO1)C1CC1 (calculated, gas phase, atoms numbered as in the SMILES, hydrogens last, ±0.1 kcal/mol)

| conformer | shape | relative energy (kcal/mol) |
| --- | --- | --- |
| 1 | O1-C2-C3-O4 175°; C2-C3-C5-C6 138°; O1-C2-C8-C9 32° | 0.00 |
| 2 | O1-C2-C3-O4 -132°; C2-C3-C5-C6 -34°; O1-C2-C8-C9 -39° | 0.26 |
| 3 | O1-C2-C3-O4 -128°; C2-C3-C5-C6 -37°; O1-C2-C8-C9 23° | 0.28 |